# Computed electron affinities of radicals (gas phase, 298.15 K, machine-learned potential, ±0.02 eV)

{"radical": "[CH2]C(=O)CC=NOC(=O)CC#N", "anion": "[CH2-]C(=O)CC=NOC(=O)CC#N", "electron_affinity_ev": 2.721}
{"radical": "CC(=O)[CH]C=NOC(=O)CC#N", "anion": "CC(=O)[CH-]C=NOC(=O)CC#N", "electron_affinity_ev": 3.102}
{"radical": "CC(=O)CC=NOC(=O)[CH]C#N", "anion": "CC(=O)CC=NOC(=O)[CH-]C#N", "electron_affinity_ev": 3.101}